Computed reaction enthalpies from bond strengths (isolated molecules, 298.15 K, bond dissociation enthalpies in kcal/mol, machine-learned potential, ±0.5 kcal/mol)

CC(C)CC(=O)OC[N+](=O)[O-] + Cl -> CC(Cl)CC(=O)OC[N+](=O)[O-] + C; broken C-C in CC(C)CC(=O)OC[N+](=O)[O-] 89.4, Cl-H in Cl 103.0; formed C-Cl in CC(Cl)CC(=O)OC[N+](=O)[O-] 84.8, C-H in C 104.7; ΔH 192.4 - 189.5 = 2.9 kcal/mol